Electron affinities of radicals, computed (isolated molecules, 298.15 K, machine-learned potential, ±2 kJ/mol):

radical: anion, electron affinity (kJ/mol)
CC(C)c1cccc([N]CCO)c1: CC(C)c1cccc([N-]CCO)c1, 190.8
CC(=O)OC1NC(=O)[C]1C(C)C: CC(=O)OC1NC(=O)[C-]1C(C)C, 192.3
[CH2]C(=O)Oc1ccc(C)cn1: [CH2-]C(=O)Oc1ccc(C)cn1, 216.3
[CH2]C(=O)OC1NC(=O)C1C(C)C: [CH2-]C(=O)OC1NC(=O)C1C(C)C, 220.7
[CH2]C(=O)CC(C=C)OC=C[SiH3]: C=CC(CC([CH2-])=O)OC=C[SiH3], 225.2
CC(C)c1cccc(NCC[O])c1: CC(C)c1cccc(NCC[O-])c1, 237.5
CC([O])=Cc1ccncc1: CC([O-])=Cc1ccncc1, 240.8
C=CC([CH]C(C)=O)OC=C[SiH3]: C=CC([CH-]C(C)=O)OC=C[SiH3], 244.0
CC(=O)OC1[N]C(=O)C1C(C)C: CC(=O)OC1[N-]C(=O)C1C(C)C, 316.9
N#CC1=C[N]C(c2ccccc2)=N1: N#Cc1c[n-]c(-c2ccccc2)n1, 332.9